# Reaction enthalpies from bond strengths (calculated, isolated molecules, 298.15 K, bond dissociation enthalpies in kJ/mol, ±3 kJ/mol)

C#Cc1cccc(C(=O)Oc2nncnc2C=C)c1 + chlorine, ClCl → C#Cc1cc(C(=O)Oc2nncnc2C=C)ccc1Cl + hydrogen chloride, Cl; broken C-H in C#Cc1cccc(C(=O)Oc2nncnc2C=C)c1 478.0, Cl-Cl in chlorine, ClCl 242.0; formed C-Cl in C#Cc1cc(C(=O)Oc2nncnc2C=C)ccc1Cl 406.1, H-Cl in hydrogen chloride, Cl 431.1; ΔH 720.0 - 837.2 = -117.2 kJ/mol